Calculated bond lengths and angles (gas phase, atoms numbered as in the SMILES, hydrogens last)

O=C([C@@H]1CCNC1)[C@@H]1COC[C@H]2[C@H]3CCCN[C@@H]3CO[C@@H]21

| bond | length (Å) |
| --- | --- |
| O1=C2 | 1.211 |
| C2-C3 | 1.514 |
| C3-C4 | 1.560 |
| C4-C5 | 1.526 |
| C5-N6 | 1.460 |
| N6-C7 | 1.465 |
| C2-C8 | 1.522 |
| C8-C9 | 1.534 |
| C9-O10 | 1.407 |
| O10-C11 | 1.418 |
| C11-C12 | 1.522 |
| C12-C13 | 1.546 |
| C13-C14 | 1.526 |
| C14-C15 | 1.530 |
| C15-C16 | 1.523 |
| C16-N17 | 1.464 |
| N17-C18 | 1.453 |
| C18-C19 | 1.513 |
| C19-O20 | 1.427 |
| O20-C21 | 1.424 |
| C7-C3 | 1.529 |
| C21-C8 | 1.520 |
| C21-C12 | 1.524 |
| C18-C13 | 1.529 |

| angle | value (degrees) |
| --- | --- |
| O1-C2-C3 | 122.9 |
| O1-C2-C8 | 123.0 |
| C3-C2-C8 | 114.1 |
| C2-C3-C4 | 109.3 |
| C2-C3-C7 | 114.6 |
| C4-C3-C7 | 104.6 |
| C3-C4-C5 | 103.3 |
| C4-C5-N6 | 102.3 |
| C5-N6-C7 | 103.9 |
| N6-C7-C3 | 103.3 |
| C2-C8-C9 | 110.4 |
| C2-C8-C21 | 114.1 |
| C9-C8-C21 | 108.6 |
| C8-C9-O10 | 112.3 |

O=C([C@@H]1CCNC1)[C@@H]1COC[C@H]2[C@H]3CCCN[C@H]3CO[C@H]21

| bond | length (Å) |
| --- | --- |
| O1=C2 | 1.214 |
| C2-C3 | 1.512 |
| C3-C4 | 1.556 |
| C4-C5 | 1.547 |
| C5-N6 | 1.463 |
| N6-C7 | 1.460 |
| C2-C8 | 1.516 |
| C8-C9 | 1.525 |
| C9-O10 | 1.414 |
| O10-C11 | 1.434 |
| C11-C12 | 1.520 |
| C12-C13 | 1.540 |
| C13-C14 | 1.535 |
| C14-C15 | 1.530 |
| C15-C16 | 1.519 |
| C16-N17 | 1.458 |
| N17-C18 | 1.455 |
| C18-C19 | 1.515 |
| C19-O20 | 1.410 |
| O20-C21 | 1.422 |
| C7-C3 | 1.533 |
| C21-C8 | 1.525 |
| C21-C12 | 1.534 |
| C18-C13 | 1.529 |

| angle | value (degrees) |
| --- | --- |
| O1-C2-C3 | 122.6 |
| O1-C2-C8 | 121.2 |
| C3-C2-C8 | 116.2 |
| C2-C3-C4 | 108.0 |
| C2-C3-C7 | 112.2 |
| C4-C3-C7 | 103.8 |
| C3-C4-C5 | 103.8 |
| C4-C5-N6 | 107.5 |
| C5-N6-C7 | 103.8 |
| N6-C7-C3 | 106.2 |
| C2-C8-C9 | 109.4 |
| C2-C8-C21 | 112.9 |
| C9-C8-C21 | 110.1 |
| C8-C9-O10 | 111.3 |

OC(O)(CCl)C[C@@H]1CO1

| bond | length (Å) |
| --- | --- |
| O1-C2 | 1.404 |
| C2-O3 | 1.397 |
| C2-C4 | 1.522 |
| C4-Cl5 | 1.781 |
| C2-C6 | 1.528 |
| C6-C7 | 1.502 |
| C7-C8 | 1.460 |
| C8-O9 | 1.432 |
| O9-C7 | 1.441 |

| angle | value (degrees) |
| --- | --- |
| O1-C2-O3 | 111.8 |
| O1-C2-C4 | 111.1 |
| O1-C2-C6 | 106.0 |
| O3-C2-C4 | 106.7 |
| O3-C2-C6 | 111.5 |
| C4-C2-C6 | 109.8 |
| C2-C4-Cl5 | 111.2 |
| C2-C6-C7 | 111.2 |
| C6-C7-C8 | 121.6 |
| C6-C7-O9 | 115.4 |
| C8-C7-O9 | 59.2 |
| C7-C8-O9 | 59.8 |
| C8-O9-C7 | 61.1 |

C=C[C@H](C[C@H](C=C)C(C)(C)C)Oc1ccccc1

| bond | length (Å) |
| --- | --- |
| C1=C2 | 1.331 |
| C2-C3 | 1.498 |
| C3-C4 | 1.523 |
| C4-C5 | 1.535 |
| C5-C6 | 1.502 |
| C6=C7 | 1.333 |
| C5-C8 | 1.553 |
| C8-C9 | 1.529 |
| C8-C10 | 1.530 |
| C8-C11 | 1.528 |
| C3-O12 | 1.429 |
| O12-C13 | 1.362 |
| C13:C14 | 1.396 |
| C14:C15 | 1.385 |
| C15:C16 | 1.394 |
| C16:C17 | 1.387 |
| C17:C18 | 1.395 |
| C18:C13 | 1.392 |

| angle | value (degrees) |
| --- | --- |
| C1-C2-C3 | 123.9 |
| C2-C3-C4 | 111.1 |
| C2-C3-O12 | 110.8 |
| C4-C3-O12 | 105.8 |
| C3-C4-C5 | 112.8 |
| C4-C5-C6 | 109.3 |
| C4-C5-C8 | 113.2 |
| C6-C5-C8 | 112.8 |
| C5-C6-C7 | 124.2 |
| C5-C8-C9 | 108.8 |
| C5-C8-C10 | 109.7 |
| C5-C8-C11 | 112.2 |
| C9-C8-C10 | 107.9 |
| C9-C8-C11 | 109.1 |

CN(COc1cccnc1)[C@@H]1C[C@H]2[C@@H]1C[C@@H]2S(N)(=O)=O

| bond | length (Å) |
| --- | --- |
| C1-N2 | 1.457 |
| N2-C3 | 1.415 |
| C3-O4 | 1.441 |
| O4-C5 | 1.355 |
| C5:C6 | 1.389 |
| C6:C7 | 1.394 |
| C7:C8 | 1.384 |
| C8:N9 | 1.340 |
| N9:C10 | 1.326 |
| N2-C11 | 1.449 |
| C11-C12 | 1.546 |
| C12-C13 | 1.551 |
| C13-C14 | 1.565 |
| C14-C15 | 1.547 |
| C15-C16 | 1.553 |
| C16-S17 | 1.764 |
| S17-N18 | 1.648 |
| S17=O19 | 1.429 |
| S17=O20 | 1.431 |
| C10:C5 | 1.401 |
| C14-C11 | 1.538 |
| C16-C13 | 1.534 |

| angle | value (degrees) |
| --- | --- |
| C1-N2-C3 | 113.4 |
| C1-N2-C11 | 111.4 |
| C3-N2-C11 | 113.4 |
| N2-C3-O4 | 110.6 |
| C3-O4-C5 | 116.9 |
| O4-C5-C6 | 125.4 |
| O4-C5-C10 | 116.1 |
| C6-C5-C10 | 118.4 |
| C5-C6-C7 | 117.8 |
| C6-C7-C8 | 119.6 |
| C7-C8-N9 | 122.9 |
| C8-N9-C10 | 117.6 |
| N9-C10-C5 | 123.7 |
| N2-C11-C12 | 117.2 |

N#CCCOC(=O)OCC1CC1

| bond | length (Å) |
| --- | --- |
| N1#C2 | 1.156 |
| C2-C3 | 1.461 |
| C3-C4 | 1.525 |
| C4-O5 | 1.428 |
| O5-C6 | 1.339 |
| C6=O7 | 1.204 |
| C6-O8 | 1.324 |
| O8-C9 | 1.446 |
| C9-C10 | 1.493 |
| C10-C11 | 1.501 |
| C11-C12 | 1.502 |
| C12-C10 | 1.504 |

| angle | value (degrees) |
| --- | --- |
| N1-C2-C3 | 178.1 |
| C2-C3-C4 | 110.4 |
| C3-C4-O5 | 110.2 |
| C4-O5-C6 | 114.6 |
| O5-C6-O7 | 125.3 |
| O5-C6-O8 | 108.0 |
| O7-C6-O8 | 126.7 |
| C6-O8-C9 | 114.6 |
| O8-C9-C10 | 112.2 |
| C9-C10-C11 | 118.4 |
| C9-C10-C12 | 117.6 |
| C11-C10-C12 | 60.0 |
| C10-C11-C12 | 60.1 |
| C11-C12-C10 | 59.9 |